Tautomers, calculated (gas phase, 298.15 K, machine-learned potential, ±2 kJ/mol)

tautomer A	tautomer B	ΔH (A to B) (kJ/mol)	ΔG (A to B) (kJ/mol)	B at equilibrium (%)
OC=CC=C(O)c1ccc(Cl)cc1	O=CCCC(=O)c1ccc(Cl)cc1	-59	-61	>99
O=CCC=C(O)c1ccc(Cl)cc1	O=CCCC(=O)c1ccc(Cl)cc1	-41	-43	>99
O=C(CC=CO)c1ccc(Cl)cc1	O=CCCC(=O)c1ccc(Cl)cc1	-30	-33	>99
O=C(CC=CO)c1ccc([N+](=O)[O-])cc1	O=CCCC(=O)c1ccc([N+](=O)[O-])cc1	-31	-34	>99
O=CCC=C(O)c1ccc([N+](=O)[O-])cc1	O=CCCC(=O)c1ccc([N+](=O)[O-])cc1	-36	-38	>99
O=[N+]([O-])c1ccc(C(O)=CC=CO)cc1	O=CCCC(=O)c1ccc([N+](=O)[O-])cc1	-55	-56	>99
OC=CC=C(O)c1ccccc1	O=CCCC(=O)c1ccccc1	-59	-61	>99
O=CCC=C(O)c1ccccc1	O=CCCC(=O)c1ccccc1	-43	-45	>99
O=C(CC=CO)c1ccccc1	O=CCCC(=O)c1ccccc1	-29	-32	>99